Reaction energies, calculated (isolated molecules, 298.15 K, ±0.6 kcal/mol):

| reaction | heat of reaction (kcal/mol) | Gibbs energy of reaction (kcal/mol) |
| --- | --- | --- |
| C=CC1CCCOC1 + chlorine (ClCl) -> C=CC1COCCC1Cl + hydrogen chloride (Cl) | -31.2 | -30.7 |
| C=CC1CCCOC1 + bromine (BrBr) -> BrCC(Br)C1CCCOC1 | -27.4 | -15.7 |
| C=CC1CCCOC1 + water (O) -> CC(O)C1CCCOC1 | -11.1 | 0.2 |
| C=CC1CCCOC1 + chlorine (ClCl) -> C=CC1CCC(Cl)OC1 + hydrogen chloride (Cl) | -31.5 | -31.0 |
| C=CC1CCCOC1 + hydrogen ([H][H]) -> CCC1CCCOC1 | -29.8 | -21.1 |
| C=CC1CCCOC1 + hydrogen chloride (Cl) -> ClCCC1CCCOC1 | -14.6 | -3.8 |
| C=CC1CCCOC1 + hydrogen chloride (Cl) -> CC(Cl)C1CCCOC1 | -16.8 | -5.8 |
| C=CC1CCCOC1 + 1,3-butadiene (C=CC=C) -> C1=CCC(C2CCCOC2)CC1 | -37.8 | -22.8 |